**Calculated conformers (gas phase, atoms numbered as in the SMILES, hydrogens last, ±0.4 kJ/mol)**

NCNC(=O)Cc1ccccc1:

conformer,shape,relative energy (kJ/mol)
1,H13-N1-C2-N3 -61°; N1-C2-N3-C4 69°; C2-N3-C4-O5 1°; N3-C4-C6-C7 6°; C4-C6-C7-C8 89°,0.00
2,H13-N1-C2-N3 57°; N1-C2-N3-C4 69°; C2-N3-C4-O5 1°; N3-C4-C6-C7 -4°; C4-C6-C7-C8 -88°,0.06
3,H13-N1-C2-N3 57°; N1-C2-N3-C4 70°; C2-N3-C4-O5 2°; N3-C4-C6-C7 12°; C4-C6-C7-C8 -94°,0.09
4,H13-N1-C2-N3 172°; N1-C2-N3-C4 72°; C2-N3-C4-O5 7°; N3-C4-C6-C7 8°; C4-C6-C7-C8 82°,5.72
5,H13-N1-C2-N3 59°; N1-C2-N3-C4 87°; C2-N3-C4-O5 -167°; N3-C4-C6-C7 -77°; C4-C6-C7-C8 129°,12.10

O=C(C[SiH3])Cc1ccccc1:

conformer,shape,relative energy (kJ/mol)
1,O1-C2-C3-Si4 83°; O1-C2-C5-C6 -114°; C2-C5-C6-C7 65°,0.00
2,O1-C2-C3-Si4 -79°; O1-C2-C5-C6 117°; C2-C5-C6-C7 104°,0.30
3,O1-C2-C3-Si4 86°; O1-C2-C5-C6 107°; C2-C5-C6-C7 112°,1.85
4,O1-C2-C3-Si4 101°; O1-C2-C5-C6 130°; C2-C5-C6-C7 111°,2.54
5,O1-C2-C3-Si4 99°; O1-C2-C5-C6 -89°; C2-C5-C6-C7 54°,3.95

C[Si](C)(C)[C@H]1CC[C@@H](c2ccncc2)CC1:

conformer,shape,relative energy (kJ/mol)
1,C1-Si2-C5-C6 -72°; C7-C8-C9-C10 61°; Si2 on C5 axial; C9 on C8 equatorial,0.00
2,C1-Si2-C5-C6 -63°; C7-C8-C9-C10 63°; Si2 on C5 equatorial; C9 on C8 axial,6.70
3,C1-Si2-C5-C6 -69°; C7-C8-C9-C10 63°,15.70

O=C(CF)Nc1ccc(OCCCO)cc1:

conformer,shape,relative energy (kJ/mol)
1,O1-C2-C3-F4 -180°; O1-C2-N5-C6 0°; C2-N5-C6-C7 0°; C8-C9-O10-C11 0°; C9-O10-C11-C12 179°,0.00
2,O1-C2-C3-F4 -180°; O1-C2-N5-C6 0°; C2-N5-C6-C7 1°; C8-C9-O10-C11 0°; C9-O10-C11-C12 179°,2.62
3,O1-C2-C3-F4 180°; O1-C2-N5-C6 0°; C2-N5-C6-C7 179°; C8-C9-O10-C11 180°; C9-O10-C11-C12 -179°,3.96
4,O1-C2-C3-F4 180°; O1-C2-N5-C6 0°; C2-N5-C6-C7 6°; C8-C9-O10-C11 4°; C9-O10-C11-C12 176°,5.33
5,O1-C2-C3-F4 -180°; O1-C2-N5-C6 0°; C2-N5-C6-C7 1°; C8-C9-O10-C11 1°; C9-O10-C11-C12 -179°,5.77

O=C(O)OCC(=O)n1nnc(Cl)n1:

conformer,shape,relative energy (kJ/mol)
1,O1-C2-O3-H14 -1°; O1-C2-O4-C5 3°; C2-O4-C5-C6 74°; O4-C5-C6-O7 3°; C5-C6-N8-N9 0°,0.00
2,O1-C2-O3-H14 1°; O1-C2-O4-C5 -3°; C2-O4-C5-C6 -74°; O4-C5-C6-O7 -3°; C5-C6-N8-N9 -179°,1.35
3,O1-C2-O3-H14 -178°; O1-C2-O4-C5 5°; C2-O4-C5-C6 75°; O4-C5-C6-O7 3°; C5-C6-N8-N9 -2°,6.04
4,O1-C2-O3-H14 -178°; O1-C2-O4-C5 5°; C2-O4-C5-C6 76°; O4-C5-C6-O7 2°; C5-C6-N8-N9 179°,7.41
5,O1-C2-O3-H14 0°; O1-C2-O4-C5 0°; C2-O4-C5-C6 -179°; O4-C5-C6-O7 0°; C5-C6-N8-N9 0°,10.33

COC(=O)c1cccc2ccc(S)cc12:

conformer,shape,relative energy (kJ/mol)
1,C1-O2-C3-O4 -1°; O2-C3-C5-C6 -19°; C11-C12-S13-H24 -179°,0.00
2,C1-O2-C3-O4 -1°; O2-C3-C5-C6 -18°; C11-C12-S13-H24 7°,2.18
3,C1-O2-C3-O4 0°; O2-C3-C5-C6 -153°; C11-C12-S13-H24 -18°,6.98
4,C1-O2-C3-O4 -171°; O2-C3-C5-C6 -109°; C11-C12-S13-H24 -177°,36.02